Reaction enthalpies from bond strengths (computed, isolated molecules, 298.15 K, bond dissociation enthalpies in kcal/mol, ±0.5 kcal/mol)

NCc1cccc(N)c1 + hydrogen peroxide, OO -> NCO + Nc1cccc(O)c1
Broken: C-C in NCc1cccc(N)c1 95.0, O-O in hydrogen peroxide, OO 50.1
Formed: C-O in NCO 92.4, C-O in Nc1cccc(O)c1 111.6
ΔH = 145.1 - 204.0 = -58.9 kcal/mol

NCc1cccc([N+](=O)[O-])c1 + water, O -> O=[N+]([O-])c1cccc(CO)c1 + ammonia, N
Broken: C-N in NCc1cccc([N+](=O)[O-])c1 73.6, O-H in water, O 118.6
Formed: C-O in O=[N+]([O-])c1cccc(CO)c1 81.5, N-H in ammonia, N 107.2
ΔH = 192.2 - 188.7 = 3.5 kcal/mol

Nc1ccc(-c2cccc(-c3cccs3)c2)cc1 + hydrogen peroxide, OO -> Oc1cccc(-c2cccs2)c1 + Nc1ccc(O)cc1
Broken: C-C in Nc1ccc(-c2cccc(-c3cccs3)c2)cc1 119.3, O-O in hydrogen peroxide, OO 50.1
Formed: C-O in Oc1cccc(-c2cccs2)c1 111.5, C-O in Nc1ccc(O)cc1 110.5
ΔH = 169.4 - 222.0 = -52.6 kcal/mol